Calculated bond dissociation enthalpy by substituent (gas phase, 298.15 K, ±2 kJ/mol):

| substituent | molecule | product | bond dissociation enthalpy (kJ/mol) |
| --- | --- | --- | --- |
| trifluoromethoxy | FCC1=CCCC1OC(F)(F)F | FCC1=CCC[C]1OC(F)(F)F + [H] | 370 |
| 4-methoxyphenyl | COc1ccc(C2CCC=C2CF)cc1 | COc1ccc([C]2CCC=C2CF)cc1 + [H] | 330 |
| H | FCC1=CCCC1 | FCC1=CCC[CH]1 + [H] | 359 |
| formyl | O=CC1CCC=C1CF | O=C[C]1CCC=C1CF + [H] | 320 |
| propynyl | CC#CC1CCC=C1CF | CC#C[C]1CCC=C1CF + [H] | 318 |
| vinyl | C=CC1CCC=C1CF | C=C[C]1CCC=C1CF + [H] | 312 |
| silyl | FCC1=CCCC1[SiH3] | FCC1=CCC[C]1[SiH3] + [H] | 343 |
| methylsulfonyl | CS(=O)(=O)C1CCC=C1CF | CS(=O)(=O)[C]1CCC=C1CF + [H] | 361 |